**Bond lengths and angles of CP(C)[C@@H]1CC[C@@H](CN)C1, calculated (gas phase, atoms numbered as in the SMILES, hydrogens last)**

| bond | length (Å) |
| --- | --- |
| C1-P2 | 1.838 |
| P2-C3 | 1.838 |
| P2-C4 | 1.841 |
| C4-C5 | 1.544 |
| C5-C6 | 1.527 |
| C6-C7 | 1.527 |
| C7-C8 | 1.521 |
| C8-N9 | 1.459 |
| C7-C10 | 1.535 |
| C10-C4 | 1.550 |

| angle | value (degrees) |
| --- | --- |
| C1-P2-C3 | 98.8 |
| C1-P2-C4 | 99.5 |
| C3-P2-C4 | 99.6 |
| P2-C4-C5 | 111.8 |
| P2-C4-C10 | 112.1 |
| C5-C4-C10 | 105.3 |
| C4-C5-C6 | 104.5 |
| C5-C6-C7 | 103.0 |
| C6-C7-C8 | 115.2 |
| C6-C7-C10 | 103.1 |
| C8-C7-C10 | 112.8 |
| C7-C8-N9 | 116.4 |
| C7-C10-C4 | 106.2 |